# Calculated reaction energies (isolated molecules, 298.15 K, from a machine-learned potential, ±4 kJ/mol)

{"reaction": "CC(=O)Oc1ccc2cccc(C(F)(F)F)c2c1 + ClCl → CC(=O)Oc1cc(Cl)c2cccc(C(F)(F)F)c2c1 + Cl", "type": "chlorination of the aromatic ring", "reaction_enthalpy_kj_per_mol": -118}
{"reaction": "CC(=O)Oc1ccc2cccc(C(F)(F)F)c2c1 + C → CC(=O)Oc1ccc2cccc(C)c2c1 + FC(F)F", "type": "exchange of groups with methane", "reaction_enthalpy_kj_per_mol": 17}
{"reaction": "CC(=O)Oc1ccc2cccc(C(F)(F)F)c2c1 + ClCl → CC(=O)Oc1ccc2cccc(C(F)(F)F)c2c1Cl + Cl", "type": "chlorination of the aromatic ring", "reaction_enthalpy_kj_per_mol": -75}
{"reaction": "CC(=O)Oc1ccc2cccc(C(F)(F)F)c2c1 + O → CC(=O)O + Oc1ccc2cccc(C(F)(F)F)c2c1", "type": "hydrolysis of the C(=O)-O bond", "reaction_enthalpy_kj_per_mol": -12}
{"reaction": "CC(=O)Oc1ccc2cccc(C=O)c2c1 + ClCl → CC(=O)Oc1cc(Cl)c2cccc(C=O)c2c1 + Cl", "type": "chlorination of the aromatic ring", "reaction_enthalpy_kj_per_mol": -118}
{"reaction": "CC(=O)Oc1ccc2cccc(C=O)c2c1 + O[N+](=O)[O-] → CC(=O)Oc1ccc2cc([N+](=O)[O-])cc(C=O)c2c1 + O", "type": "nitration of the aromatic ring with nitric acid", "reaction_enthalpy_kj_per_mol": -123}
{"reaction": "CC(=O)Oc1ccc2cccc(C=O)c2c1 + ClCl → O=Cc1cccc2ccc(OC(=O)CCl)cc12 + Cl", "type": "chlorination of a saturated carbon", "reaction_enthalpy_kj_per_mol": -95}
{"reaction": "CC(=O)Oc1ccc2cccc(C=O)c2c1 + C#N → CC(=O)Oc1ccc2cccc(C(O)C#N)c2c1", "type": "addition of hydrogen cyanide to the carbonyl group", "reaction_enthalpy_kj_per_mol": -40}
{"reaction": "CC(=O)Oc1ccc2cccc(CO)c2c1 + O[N+](=O)[O-] → CC(=O)Oc1ccc2c([N+](=O)[O-])ccc(CO)c2c1 + O", "type": "nitration of the aromatic ring with nitric acid", "reaction_enthalpy_kj_per_mol": -110}
{"reaction": "CC(=O)Oc1ccc2cccc(CO)c2c1 + O[N+](=O)[O-] → CC(=O)Oc1cc([N+](=O)[O-])c2cccc(CO)c2c1 + O", "type": "nitration of the aromatic ring with nitric acid", "reaction_enthalpy_kj_per_mol": -108}
{"reaction": "CC(=O)Oc1ccc2cccc(CO)c2c1 + O → CC(=O)O + OCc1cccc2ccc(O)cc12", "type": "hydrolysis of the C(=O)-O bond", "reaction_enthalpy_kj_per_mol": -11}
{"reaction": "CC(=O)Oc1ccc2cccc(CO)c2c1 + ClCl → CC(=O)Oc1ccc2ccc(Cl)c(CO)c2c1 + Cl", "type": "chlorination of the aromatic ring", "reaction_enthalpy_kj_per_mol": -119}